## Torsional profiles, calculated (gas phase, the rest relaxed at each angle, atoms numbered as in the SMILES, hydrogens last, ±0.4 kJ/mol)

### ClCc1cccc(CCl)c1

| Cl1-C2-C3-C4 angle (degrees) | torsional energy (kJ/mol) |
| --- | --- |
| 0 | 5.1 |
| 30 | 3.7 |
| 60 | 1.2 |
| 90 | 0.0 |
| 120 | 1.0 |
| 150 | 3.2 |
| 180 | 4.9 |
| 210 | 3.2 |
| 240 | 1.0 |
| 270 | 0.0 |
| 300 | 1.2 |
| 330 | 3.7 |

### COC=N

| C1-O2-C3-N4 angle (degrees) | torsional energy (kJ/mol) |
| --- | --- |
| 0 | 0.0 |
| 30 | 11.4 |
| 60 | 34.4 |
| 90 | 45.1 |
| 120 | 38.0 |
| 150 | 28.0 |
| 180 | 24.6 |
| 210 | 28.0 |
| 240 | 38.0 |
| 270 | 45.1 |
| 300 | 34.4 |
| 330 | 11.4 |

### CC(=O)C=S

| C1-C2-C4-S5 angle (degrees) | torsional energy (kJ/mol) |
| --- | --- |
| 0 | 0.0 |
| 30 | 2.6 |
| 60 | 9.1 |
| 90 | 16.7 |
| 120 | 18.1 |
| 150 | 16.4 |
| 180 | 16.1 |
| 210 | 16.4 |
| 240 | 18.1 |
| 270 | 16.7 |
| 300 | 9.1 |
| 330 | 2.6 |

### O=CC(=O)C=O

| C2-C3-C5-O6 angle (degrees) | torsional energy (kJ/mol) |
| --- | --- |
| 0 | 0.0 |
| 30 | 2.4 |
| 60 | 11.6 |
| 90 | 23.3 |
| 120 | 26.3 |
| 150 | 24.3 |
| 180 | 23.7 |
| 210 | 24.3 |
| 240 | 26.3 |
| 270 | 23.3 |
| 300 | 11.6 |
| 330 | 2.4 |

### FC(F)[C@@H]1CO1

| F1-C2-C4-C5 angle (degrees) | torsional energy (kJ/mol) |
| --- | --- |
| 0 | 2.9 |
| 30 | 3.3 |
| 60 | 13.4 |
| 90 | 18.5 |
| 120 | 9.5 |
| 150 | 5.8 |
| 180 | 13.6 |
| 210 | 17.6 |
| 240 | 5.9 |
| 270 | 0.0 |
| 300 | 5.3 |
| 330 | 8.5 |